**Conformers, computed (gas phase, atoms numbered as in the SMILES, hydrogens last, machine-learned potential, ±0.4 kJ/mol)**

CC(=O)CN(Cc1ccccc1)C(=O)O

conformer	shape	relative energy (kJ/mol)
1	C1-C2-C4-N5 38°; C2-C4-N5-C6 83°; C4-N5-C6-C7 -78°; N5-C6-C7-C8 -85°; C4-N5-C13-O14 -2°	0.0
2	C1-C2-C4-N5 -37°; C2-C4-N5-C6 -82°; C4-N5-C6-C7 79°; N5-C6-C7-C8 83°; C4-N5-C13-O14 -175°	0.3
3	C1-C2-C4-N5 179°; C2-C4-N5-C6 80°; C4-N5-C6-C7 65°; N5-C6-C7-C8 55°; C4-N5-C13-O14 171°	1.9
4	C1-C2-C4-N5 -33°; C2-C4-N5-C6 -80°; C4-N5-C6-C7 -74°; N5-C6-C7-C8 -69°; C4-N5-C13-O14 175°	4.3

N#CCCOC(=O)Cc1ccco1

conformer	shape	relative energy (kJ/mol)
1	C2-C3-C4-O5 60°; C3-C4-O5-C6 79°; C4-O5-C6-O7 6°; O5-C6-C8-C9 85°; C6-C8-C9-C10 -69°	0.0
2	C2-C3-C4-O5 -57°; C3-C4-O5-C6 -77°; C4-O5-C6-O7 1°; O5-C6-C8-C9 50°; C6-C8-C9-C10 -118°	0.8
3	C2-C3-C4-O5 -174°; C3-C4-O5-C6 -78°; C4-O5-C6-O7 -2°; O5-C6-C8-C9 -69°; C6-C8-C9-C10 -87°	2.0
4	C2-C3-C4-O5 -175°; C3-C4-O5-C6 -79°; C4-O5-C6-O7 1°; O5-C6-C8-C9 172°; C6-C8-C9-C10 106°	2.1
5	C2-C3-C4-O5 -174°; C3-C4-O5-C6 -80°; C4-O5-C6-O7 3°; O5-C6-C8-C9 53°; C6-C8-C9-C10 -121°	2.4

CC(C)(C)/C=C/OCC1CCC1

conformer	shape	relative energy (kJ/mol)
1	C1-C2-C5-C6 0°; C5-C6-O7-C8 0°; C6-O7-C8-C9 -180°; O7-C8-C9-C10 69°	0.0
2	C1-C2-C5-C6 -120°; C5-C6-O7-C8 0°; C6-O7-C8-C9 -180°; O7-C8-C9-C10 -169°	1.4
3	C1-C2-C5-C6 -2°; C5-C6-O7-C8 -2°; C6-O7-C8-C9 -79°; O7-C8-C9-C10 -169°	4.9
4	C1-C2-C5-C6 0°; C5-C6-O7-C8 7°; C6-O7-C8-C9 -95°; O7-C8-C9-C10 -58°	7.4
5	C1-C2-C5-C6 -121°; C5-C6-O7-C8 -165°; C6-O7-C8-C9 179°; O7-C8-C9-C10 -53°	7.5